# Deprotonation enthalpies of CC(=O)C(C)CC(N)=O, computed (isolated molecules, 298.15 K, ±0.02 eV)

ion formed	atom	deprotonation enthalpy (eV)
CC(=O)[C-](C)CC(N)=O	C	15.291
[CH2-]C(=O)C(C)CC(N)=O	C	15.303
CC(=O)C(C)CC([NH-])=O	N	15.430
CC(=O)C(C)[CH-]C(N)=O	C	15.912